# Calculated vibrations (isolated molecules, harmonic)

## NC[C@@H]1CC[C@H](CC(=O)O)CC1, C9H17NO2

Harmonic vibrations (cm^-1): 32, 47, 69, 123, 152, 178, 217, 241, 261, 334, 352, 390, 433, 456, 477, 507, 529, 623, 648, 668, 794, 802, 830, 856, 894, 904, 942, 957, 966, 976, 1016, 1050, 1061, 1094, 1107, 1118, 1136, 1153, 1169, 1203, 1215, 1238, 1285, 1292, 1295, 1313, 1336, 1343, 1356, 1375, 1384, 1390, 1394, 1410, 1430, 1435, 1466, 1489, 1497, 1502, 1510, 1517, 1658, 1816, 2971, 2977, 3010, 3014, 3021, 3027, 3042, 3051, 3060, 3064, 3066, 3082, 3099, 3107, 3501, 3588, 3768
Zero-point energy: 163.2 kcal/mol
Entropy at 298.15 K (vibrations below 60 cm^-1 counted as 60): 459.2 J/(mol K)
Rotational constants (GHz): 2.049, 0.422, 0.414

## NC[C@@H]1CC[C@@H](CC(=O)O)CC1, C9H17NO2

Harmonic vibrations (cm^-1): 35, 50, 82, 108, 142, 184, 215, 236, 263, 298, 308, 404, 411, 455, 464, 514, 529, 604, 642, 667, 791, 804, 830, 865, 889, 916, 928, 958, 961, 1018, 1026, 1055, 1080, 1093, 1106, 1125, 1133, 1162, 1176, 1204, 1232, 1252, 1284, 1290, 1302, 1313, 1339, 1344, 1347, 1351, 1387, 1391, 1404, 1411, 1429, 1430, 1464, 1486, 1491, 1497, 1506, 1516, 1658, 1815, 2972, 2977, 3000, 3002, 3009, 3013, 3032, 3037, 3054, 3060, 3065, 3083, 3087, 3100, 3502, 3588, 3767
Zero-point energy: 163.0 kcal/mol
Entropy at 298.15 K (vibrations below 60 cm^-1 counted as 60): 461.3 J/(mol K)
Rotational constants (GHz): 2.799, 0.370, 0.348

## CN(C)[C@H](OC(=O)O)C(=O)c1c[nH]nn1, C7H10N4O4

Harmonic vibrations (cm^-1): 28, 58, 67, 78, 88, 112, 155, 171, 197, 218, 235, 270, 297, 325, 365, 405, 479, 513, 551, 600, 623, 651, 675, 719, 743, 804, 844, 879, 893, 951, 976, 1004, 1036, 1051, 1081, 1091, 1121, 1126, 1142, 1192, 1219, 1239, 1276, 1322, 1345, 1353, 1376, 1418, 1447, 1450, 1481, 1492, 1494, 1506, 1514, 1531, 1591, 1764, 1808, 2994, 3009, 3091, 3097, 3122, 3134, 3146, 3299, 3665, 3817
Zero-point energy: 119.8 kcal/mol
Entropy at 298.15 K (vibrations below 60 cm^-1 counted as 60): 507.6 J/(mol K)
Rotational constants (GHz): 0.887, 0.438, 0.362